**Bond lengths and angles of COC(=O)CCC(=O)c1ccc(F)cc1, computed (isolated molecules, atoms numbered as in the SMILES, hydrogens last)**

bond: length (Å)
C1-O2: 1.432
O2-C3: 1.339
C3=O4: 1.205
C3-C5: 1.506
C5-C6: 1.515
C6-C7: 1.516
C7=O8: 1.215
C7-C9: 1.491
C9:C10: 1.395
C10:C11: 1.390
C11:C12: 1.383
C12-F13: 1.340
C12:C14: 1.386
C14:C15: 1.385
C15:C9: 1.397
C1-H16: 1.084
C1-H17: 1.087
C1-H18: 1.087
C5-H19: 1.091
C5-H20: 1.087
C6-H21: 1.092
C6-H22: 1.090
C10-H23: 1.080
C11-H24: 1.079
C14-H25: 1.080
C15-H26: 1.080

angle: value (degrees)
C1-O2-C3: 114.3
O2-C3-O4: 123.7
O2-C3-C5: 111.5
O4-C3-C5: 124.8
C3-C5-C6: 110.9
C5-C6-C7: 111.4
C6-C7-O8: 120.7
C6-C7-C9: 118.6
O8-C7-C9: 120.7
C7-C9-C10: 122.4
C7-C9-C15: 118.3
C10-C9-C15: 119.4
C9-C10-C11: 120.6
C10-C11-C12: 118.3